**Bond lengths and angles, calculated (gas phase, atoms numbered as in the SMILES, hydrogens last)**

**C[S@](=O)C1=CCC[C@H]1CCl**

bond: length (Å)
C1-S2: 1.800
S2=O3: 1.486
S2-C4: 1.778
C4=C5: 1.333
C5-C6: 1.503
C6-C7: 1.543
C7-C8: 1.546
C8-C9: 1.519
C9-Cl10: 1.794
C8-C4: 1.508

angle: value (degrees)
C1-S2-O3: 106.9
C1-S2-C4: 97.6
O3-S2-C4: 106.2
S2-C4-C5: 125.6
S2-C4-C8: 121.2
C5-C4-C8: 113.2
C4-C5-C6: 111.5
C5-C6-C7: 103.3
C6-C7-C8: 106.8
C7-C8-C9: 114.6
C7-C8-C4: 102.4
C9-C8-C4: 113.7
C8-C9-Cl10: 112.1

**S[C@H]1N[C@@H]1c1ccc(Cl)cc1**

bond: length (Å)
S1-C2: 1.778
C2-N3: 1.460
N3-C4: 1.470
C4-C5: 1.484
C5:C6: 1.393
C6:C7: 1.390
C7:C8: 1.388
C8-Cl9: 1.732
C8:C10: 1.389
C10:C11: 1.389
C4-C2: 1.487
C11:C5: 1.394

angle: value (degrees)
S1-C2-N3: 120.8
S1-C2-C4: 116.6
N3-C2-C4: 59.8
C2-N3-C4: 61.0
N3-C4-C5: 117.5
N3-C4-C2: 59.2
C5-C4-C2: 121.6
C4-C5-C6: 119.7
C4-C5-C11: 121.2
C6-C5-C11: 119.2
C5-C6-C7: 120.9
C6-C7-C8: 119.0
C7-C8-Cl9: 119.4
C7-C8-C10: 121.1

**C=C[C@H](CN)O/C=C/c1ccccc1**

bond: length (Å)
C1=C2: 1.331
C2-C3: 1.497
C3-C4: 1.527
C4-N5: 1.452
C3-O6: 1.427
O6-C7: 1.355
C7=C8: 1.339
C8-C9: 1.468
C9:C10: 1.398
C10:C11: 1.389
C11:C12: 1.390
C12:C13: 1.392
C13:C14: 1.388
C14:C9: 1.400

angle: value (degrees)
C1-C2-C3: 123.7
C2-C3-C4: 111.3
C2-C3-O6: 111.3
C4-C3-O6: 105.3
C3-C4-N5: 115.2
C3-O6-C7: 118.0
O6-C7-C8: 128.0
C7-C8-C9: 123.0
C8-C9-C10: 119.0
C8-C9-C14: 122.9
C10-C9-C14: 118.1
C9-C10-C11: 121.1
C10-C11-C12: 120.2
C11-C12-C13: 119.4

**CO/C(C[N+](=O)[O-])=N/CCCO**

bond: length (Å)
C1-O2: 1.429
O2-C3: 1.341
C3-C4: 1.505
C4-N5: 1.499
N5=O6: 1.218
N5-O7: 1.219
C3=N8: 1.263
N8-C9: 1.458
C9-C10: 1.523
C10-C11: 1.521
C11-O12: 1.415

angle: value (degrees)
C1-O2-C3: 115.4
O2-C3-C4: 110.2
O2-C3-N8: 122.4
C4-C3-N8: 127.4
C3-C4-N5: 111.5
C4-N5-O6: 117.4
C4-N5-O7: 116.6
O6-N5-O7: 125.9
C3-N8-C9: 120.3
N8-C9-C10: 110.6
C9-C10-C11: 113.3
C10-C11-O12: 112.9

**COC(=O)c1cccc(C(=O)CCN)c1**

bond: length (Å)
C1-O2: 1.432
O2-C3: 1.341
C3=O4: 1.206
C3-C5: 1.487
C5:C6: 1.393
C6:C7: 1.392
C7:C8: 1.386
C8:C9: 1.398
C9-C10: 1.496
C10=O11: 1.216
C10-C12: 1.512
C12-C13: 1.517
C13-N14: 1.461
C9:C15: 1.391
C15:C5: 1.394

angle: value (degrees)
C1-O2-C3: 114.3
O2-C3-O4: 123.4
O2-C3-C5: 112.4
O4-C3-C5: 124.2
C3-C5-C6: 122.2
C3-C5-C15: 117.6
C6-C5-C15: 120.2
C5-C6-C7: 119.7
C6-C7-C8: 120.1
C7-C8-C9: 120.4
C8-C9-C10: 118.3
C8-C9-C15: 119.4
C10-C9-C15: 122.2
C9-C10-O11: 120.0

**C=C(C)[C@H]1C=CCC[C@@H]1c1ccc(Cl)cc1**

bond: length (Å)
C1=C2: 1.335
C2-C3: 1.501
C2-C4: 1.511
C4-C5: 1.510
C5=C6: 1.334
C6-C7: 1.500
C7-C8: 1.524
C8-C9: 1.530
C9-C10: 1.506
C10:C11: 1.393
C11:C12: 1.391
C12:C13: 1.386
C13-Cl14: 1.733
C13:C15: 1.389
C15:C16: 1.388
C9-C4: 1.541
C16:C10: 1.397

angle: value (degrees)
C1-C2-C3: 121.8
C1-C2-C4: 120.9
C3-C2-C4: 117.4
C2-C4-C5: 110.9
C2-C4-C9: 112.3
C5-C4-C9: 110.6
C4-C5-C6: 124.1
C5-C6-C7: 123.2
C6-C7-C8: 111.5
C7-C8-C9: 110.7
C8-C9-C10: 112.6
C8-C9-C4: 109.5
C10-C9-C4: 111.4
C9-C10-C11: 120.8